**Reaction enthalpies from bond strengths, calculated (isolated molecules, 298.15 K, bond dissociation enthalpies in kJ/mol, from a machine-learned potential, ±2 kJ/mol)**

Cc1cc2cccc(C(C)C)c2[nH]1 + S -> CS + CC(C)c1cccc2cc[nH]c12; broken C-C in Cc1cc2cccc(C(C)C)c2[nH]1 463, S-H in S 380; formed C-S in CS 311, C-H in CC(C)c1cccc2cc[nH]c12 496; ΔH 843 - 807 = 36 kJ/mol

NCC(CC=O)CCO + Cl -> O=CCC(Cl)CCO + CN; broken C-C in NCC(CC=O)CCO 338, Cl-H in Cl 431; formed C-Cl in O=CCC(Cl)CCO 345, C-H in CN 388; ΔH 769 - 733 = 36 kJ/mol

CC(C)(C)CC(N)CC1CC1 + CCl -> CC(N)CC(C)(C)C + ClCC1CC1; broken C-C in CC(C)(C)CC(N)CC1CC1 325, C-Cl in CCl 350; formed C-C in CC(N)CC(C)(C)C 339, C-Cl in ClCC1CC1 344; ΔH 675 - 683 = -8 kJ/mol

CS(=O)C(O)C=CC=O + O -> CS(=O)C(O)O + C=CC=O; broken C-C in CS(=O)C(O)C=CC=O 407, O-H in O 496; formed C-O in CS(=O)C(O)O 403, C-H in C=CC=O 468; ΔH 903 - 871 = 32 kJ/mol

C=CCOCC=C + N -> C=CCOC(N)C=C + [H][H]; broken C-H in C=CCOCC=C 336, N-H in N 449; formed C-N in C=CCOC(N)C=C 306, H-H in [H][H] 435; ΔH 785 - 741 = 44 kJ/mol